# Computed reaction enthalpies from bond strengths (isolated molecules, 298.15 K, bond dissociation enthalpies in kJ/mol, from a machine-learned potential, ±2 kJ/mol)

Nc1cc2ccc(C(=O)O)cc2o1 + OO -> O=C(O)c1ccc2cc(O)oc2c1 + NO; broken C-N in Nc1cc2ccc(C(=O)O)cc2o1 477, O-O in OO 210; formed C-O in O=C(O)c1ccc2cc(O)oc2c1 503, N-O in NO 266; ΔH 687 - 769 = -82 kJ/mol

Nc1cc2ccc(S)cc2o1 + C -> Cc1cc2ccc(S)cc2o1 + N; broken C-N in Nc1cc2ccc(S)cc2o1 473, C-H in C 438; formed C-C in Cc1cc2ccc(S)cc2o1 476, N-H in N 449; ΔH 911 - 925 = -14 kJ/mol